# Interaction energies (calculated, isolated molecules, molecules kept rigid in the shapes that they have in contact, zero with the same shapes far apart, machine-learned potential, ±0.004 eV)

## [Cl-] and S=C=S, Cl···S

distance (Å): energy (eV)
2.61: -0.314
2.81: -0.443
3.01: -0.474
3.21: -0.456
3.41: -0.416
3.71: -0.346
4.01: -0.280
4.51: -0.194
5.01: -0.135
6.01: -0.066
7.01: -0.035
9.01: -0.018

## F/C=C/S and CNC, S···N

2.98: -0.152
3.18: -0.261
3.38: -0.286
3.58: -0.272
3.78: -0.242
4.08: -0.190
4.38: -0.145
4.88: -0.091
5.38: -0.058
6.38: -0.026
7.38: -0.014
9.38: -0.005

## N/C=C/CF and CNC, H···N

1.64: -0.112
1.84: -0.262
2.04: -0.295
2.24: -0.278
2.44: -0.242
2.74: -0.185
3.04: -0.137
3.54: -0.084
4.04: -0.053
5.04: -0.024
6.04: -0.013
8.04: -0.005

## COCSCCl and Cc1ccccc1, Cl···C

3.26: -0.168
3.46: -0.266
3.66: -0.290
3.86: -0.276
4.06: -0.247
4.36: -0.196
4.66: -0.150
5.16: -0.094
5.66: -0.059
6.66: -0.025
7.66: -0.013
9.66: -0.004

## O=C[C@@H]1N[C@@H]1Cl and CCl, N···Cl

3.00: -0.108
3.20: -0.199
3.40: -0.220
3.60: -0.208
3.80: -0.184
4.10: -0.144
4.40: -0.110
4.90: -0.070
5.40: -0.046
6.40: -0.023
7.40: -0.013
9.40: -0.005

## CC(=O)CCCl and CCl, C···Cl

2.95: -0.106
3.15: -0.198
3.35: -0.220
3.55: -0.208
3.75: -0.184
4.05: -0.144
4.35: -0.109
4.85: -0.068
5.35: -0.043
6.35: -0.019
7.35: -0.010
9.35: -0.004